Bond dissociation enthalpy by substituent (computed, gas phase, 298.15 K, ±0.02 eV)

substituent	molecule	product	bond dissociation enthalpy (eV)
phenyl	C=Cc1cccc(-c2ccccc2)n1	C=Cc1cc[c]c(-c2ccccc2)n1 + [H]	4.862
ethyl	C=Cc1cccc(CC)n1	C=Cc1cc[c]c(CC)n1 + [H]	4.906
amino	C=Cc1cccc(N)n1	C=Cc1cc[c]c(N)n1 + [H]	4.912
benzyl	C=Cc1cccc(Cc2ccccc2)n1	C=Cc1cc[c]c(Cc2ccccc2)n1 + [H]	4.915
cyclopropyl	C=Cc1cccc(C2CC2)n1	C=Cc1cc[c]c(C2CC2)n1 + [H]	4.916
H	C=Cc1ccccn1	C=Cc1cc[c]cn1 + [H]	4.927
methylthio	C=Cc1cccc(SC)n1	C=Cc1cc[c]c(SC)n1 + [H]	4.942
mercapto	C=Cc1cccc(S)n1	C=Cc1cc[c]c(S)n1 + [H]	4.943
ethynyl	C#Cc1cccc(C=C)n1	C#Cc1[c]ccc(C=C)n1 + [H]	4.958
acetoxy	C=Cc1cccc(OC(C)=O)n1	C=Cc1cc[c]c(OC(C)=O)n1 + [H]	4.961
acetamido	C=Cc1cccc(NC(C)=O)n1	C=Cc1cc[c]c(NC(C)=O)n1 + [H]	4.967
bromo	C=Cc1cccc(Br)n1	C=Cc1cc[c]c(Br)n1 + [H]	4.977
methoxy	C=Cc1cccc(OC)n1	C=Cc1cc[c]c(OC)n1 + [H]	4.986
cyano	C=Cc1cccc(C#N)n1	C=Cc1cc[c]c(C#N)n1 + [H]	4.990
acetyl	C=Cc1cccc(C(C)=O)n1	C=Cc1cc[c]c(C(C)=O)n1 + [H]	5.005
fluoro	C=Cc1cccc(F)n1	C=Cc1cc[c]c(F)n1 + [H]	5.006
formyl	C=Cc1cccc(C=O)n1	C=Cc1cc[c]c(C=O)n1 + [H]	5.011
nitro	C=Cc1cccc([N+](=O)[O-])n1	C=Cc1cc[c]c([N+](=O)[O-])n1 + [H]	5.018
carboxy	C=Cc1cccc(C(=O)O)n1	C=Cc1cc[c]c(C(=O)O)n1 + [H]	5.041
methylsulfonyl	C=Cc1cccc(S(C)(=O)=O)n1	C=Cc1cc[c]c(S(C)(=O)=O)n1 + [H]	5.044